Computed enthalpies of isomers (gas phase, 298.15 K, machine-learned potential, ±0.6 kcal/mol)

**C11H18S**

isomer                                 enthalpy above the lowest of these (kcal/mol)
C1C[C@@H]2CCC[C@@]23CCS[C@H]3C1        0.6
C1CC[C@@]23CCS[C@@H]2CC[C@H]3C1        0.6
C1CC[C@@]23CCC[C@@H]2SC[C@H]3C1        0.0
C#C[C@@H]1C[C@H](C(C)(C)C)[C@H]1SC     62.3
C=C[C@@H]1CSC[C@@H]2CC[C@H](C)[C@H]21  18.4
C1C[C@@H]2CCC[C@@]23CSC[C@H]3C1        0.9
C[C@@H](CC(C)(C)C)c1ccsc1              9.5
C1CC[C@@]23SCCC[C@@H]2C[C@H]3C1        21.2
C#C[C@@]1(C(C)(C)C)CCCSC1              46.3
C1C[C@@H]2CC[C@@H]3SCC[C@@H]3[C@H]2C1  1.5
C1CS[C@@]23CC[C@@H]2CCC[C@H]3C1        17.7

**C6H5NO6**

isomer                         enthalpy above the lowest of these (kcal/mol)
O=C(Cc1ccco1)OO[N+](=O)[O-]    68.3
COc1cc([N+](=O)[O-])oc1C(=O)O  0.0